# Calculated electron affinities of radicals (gas phase, 298.15 K, ±0.6 kcal/mol)

| radical | anion | electron affinity (kcal/mol) |
| --- | --- | --- |
| [CH2]C(=O)NC1CCC=CC1Br | [CH2-]C(=O)NC1CCC=CC1Br | 40.8 |
| [C]#CN1CCC(CC)CC1 | [C-]#CN1CCC(CC)CC1 | 44.6 |
| [CH2]C(=O)c1cccc(N(C)C)n1 | [CH2-]C(=O)c1cccc(N(C)C)n1 | 44.6 |
| [CH2]C(=O)Oc1c[nH]c2cc(C3CC3)ccc12 | [CH2-]C(=O)Oc1c[nH]c2cc(C3CC3)ccc12 | 46.9 |
| CCOC1(S)C[N]CC(S(N)(=O)=O)C1(Cc1nnsn1)C(=O)O | CCOC1(S)C[N-]CC(S(N)(=O)=O)C1(Cc1nnsn1)C(=O)O | 48.4 |
| COc1cccc(NC(=O)[CH]SC)c1 | COc1cccc(NC(=O)[CH-]SC)c1 | 49.6 |
| [CH2]C(=O)Oc1ccc2cccc(C3CC3)c2c1 | [CH2-]C(=O)Oc1ccc2cccc(C3CC3)c2c1 | 52.7 |
| [CH2]C(=O)CC(=O)OCN(C)C | [CH2-]C(=O)CC(=O)OCN(C)C | 52.8 |
| CC(=O)OC1=C[N]c2cc(C3CC3)ccc21 | CC(=O)Oc1c[n-]c2cc(C3CC3)ccc12 | 57.6 |
| CCOC1(S)CNC[C](S(N)(=O)=O)C1(Cc1nnsn1)C(=O)O | CCOC1(S)CNC[C-](S(N)(=O)=O)C1(Cc1nnsn1)C(=O)O | 59.3 |
| CC(=O)[CH]C(=O)OCN(C)C | CC(=O)[CH-]C(=O)OCN(C)C | 64.3 |
| COc1cccc([N]C(=O)CSC)c1 | COc1cccc([N-]C(=O)CSC)c1 | 66.2 |
| CC(=O)[N]C1CCC=CC1Br | CC(=O)[N-]C1CCC=CC1Br | 71.1 |
| CCOC1([S])CNCC(S(N)(=O)=O)C1(Cc1nnsn1)C(=O)O | CCOC1([S-])CNCC(S(N)(=O)=O)C1(Cc1nnsn1)C(=O)O | 82.2 |
| C(#Cn1nnnc1C#Cc1ccccc1)C1=CN=C[N]1 | C(#Cc1nnnn1C#Cc1cnc[n-]1)c1ccccc1 | 83.0 |
| CCOC1(S)CNCC(S([NH])(=O)=O)C1(Cc1nnsn1)C(=O)O | CCOC1(S)CNCC(S([NH-])(=O)=O)C1(Cc1nnsn1)C(=O)O | 84.8 |
| CCOC1(S)CNCC(S(N)(=O)=O)C1(Cc1nnsn1)C([O])=O | CCOC1(S)CNCC(S(N)(=O)=O)C1(Cc1nnsn1)C(=O)[O-] | 102.4 |